**Calculated tautomeric equilibria (isolated molecules, 298.15 K, ±0.8 kcal/mol)**

{"tautomer_a": "CC(C)(C)C(C)(CC(=O)Oc1ccccc1)c1ncccn1", "tautomer_b": "CC(C)(C)C(C)(C=C(O)Oc1ccccc1)c1ncccn1", "delta_h_a_to_b_kcal_per_mol": 24.9, "delta_g_a_to_b_kcal_per_mol": 24.9}
{"tautomer_a": "CC(C)(C)C(N)c1ncnc(Cl)c1Nc1ccns1", "tautomer_b": "CC(C)(C)C(N)c1ncnc(Cl)c1N=C1CC=NS1", "delta_h_a_to_b_kcal_per_mol": 10.2, "delta_g_a_to_b_kcal_per_mol": 8.9}
{"tautomer_a": "CC(C)(C)C(N)c1ncnc(Cl)c1Nc1ccns1", "tautomer_b": "CC(C)(C)C(N)c1ncnc(Cl)c1N=c1cc[nH]s1", "delta_h_a_to_b_kcal_per_mol": 11.3, "delta_g_a_to_b_kcal_per_mol": 10.2}